# Calculated bond lengths and angles (gas phase, atoms numbered as in the SMILES, hydrogens last)

## NC[C@]1(C(N)=O)CCCN1

bond: length (Å)
- N1-C2: 1.462
- C2-C3: 1.529
- C3-C4: 1.531
- C4-N5: 1.348
- C4=O6: 1.221
- C3-C7: 1.538
- C7-C8: 1.526
- C8-C9: 1.527
- C9-N10: 1.474
- N10-C3: 1.470

angle: value (degrees)
- N1-C2-C3: 109.7
- C2-C3-C4: 108.3
- C2-C3-C7: 110.5
- C2-C3-N10: 112.0
- C4-C3-C7: 109.5
- C4-C3-N10: 111.9
- C7-C3-N10: 104.6
- C3-C4-N5: 114.6
- C3-C4-O6: 121.4
- N5-C4-O6: 124.0
- C3-C7-C8: 103.0
- C7-C8-C9: 102.0
- C8-C9-N10: 105.9
- C9-N10-C3: 109.4

## C=CO[C@H](/C=C\Br)OC(C)=O

bond: length (Å)
- C1=C2: 1.327
- C2-O3: 1.373
- O3-C4: 1.392
- C4-C5: 1.493
- C5=C6: 1.327
- C6-Br7: 1.882
- C4-O8: 1.434
- O8-C9: 1.357
- C9-C10: 1.497
- C9=O11: 1.202

angle: value (degrees)
- C1-C2-O3: 120.8
- C2-O3-C4: 115.3
- O3-C4-C5: 107.2
- O3-C4-O8: 110.2
- C5-C4-O8: 107.7
- C4-C5-C6: 124.3
- C5-C6-Br7: 123.0
- C4-O8-C9: 117.1
- O8-C9-C10: 110.2
- O8-C9-O11: 124.0
- C10-C9-O11: 125.8